**Conformers, calculated (gas phase, atoms numbered as in the SMILES, hydrogens last, from a machine-learned potential, ±0.1 kcal/mol)**

CC(=O)O[C@H]1CC[C@@H](OC(C)=O)CC1

conformer: shape, ΔE (kcal/mol)
- 1: C1-C2-O4-C5 -179°; C2-O4-C5-C6 81°; C7-C8-O9-C10 -158°; C8-O9-C10-C11 -179°; O4 on C5 equatorial; O9 on C8 axial, 0.00
- 2: C1-C2-O4-C5 -180°; C2-O4-C5-C6 -65°; C7-C8-O9-C10 -161°; C8-O9-C10-C11 -178°; O4 on C5 equatorial; O9 on C8 axial, 2.80
- 3: C1-C2-O4-C5 179°; C2-O4-C5-C6 80°; C7-C8-O9-C10 -158°; C8-O9-C10-C11 179°, 5.45
- 4: C1-C2-O4-C5 -179°; C2-O4-C5-C6 77°; C7-C8-O9-C10 -80°; C8-O9-C10-C11 180°, 5.56
- 5: C1-C2-O4-C5 -179°; C2-O4-C5-C6 76°; C7-C8-O9-C10 -162°; C8-O9-C10-C11 -179°, 5.59

CC(=O)O[C@H]1CC[C@H](OC(C)=O)CC1

- 1: C1-C2-O4-C5 179°; C2-O4-C5-C6 157°; C7-C8-O9-C10 81°; C8-O9-C10-C11 -179°; O4 on C5 equatorial; O9 on C8 equatorial, 0.00
- 2: C1-C2-O4-C5 180°; C2-O4-C5-C6 -64°; C7-C8-O9-C10 81°; C8-O9-C10-C11 -180°; O4 on C5 equatorial; O9 on C8 equatorial, 2.81
- 3: C1-C2-O4-C5 -180°; C2-O4-C5-C6 81°; C7-C8-O9-C10 81°; C8-O9-C10-C11 -180°, 5.52
- 4: C1-C2-O4-C5 179°; C2-O4-C5-C6 162°; C7-C8-O9-C10 80°; C8-O9-C10-C11 180°, 5.52
- 5: C1-C2-O4-C5 179°; C2-O4-C5-C6 162°; C7-C8-O9-C10 162°; C8-O9-C10-C11 179°, 5.60

C#Cc1cnc(C(C)(C)C)c(O)c1

- 1: N5-C6-C7-C8 0°; C6-C11-O12-H25 180°, 0.00
- 2: N5-C6-C7-C8 1°; C6-C11-O12-H25 0°, 0.75
- 3: N5-C6-C7-C8 180°; C6-C11-O12-H25 180°, 2.38

O=CNC(=O)NO

- 1: O1-C2-N3-C4 2°; C2-N3-C4-O5 171°; N3-C4-N6-O7 171°; C4-N6-O7-H11 6°; hydrogen bond N6-H···O1 1.99 Å; hydrogen bond O7-H···O5 2.01 Å, 0.00
- 2: O1-C2-N3-C4 -178°; C2-N3-C4-O5 2°; N3-C4-N6-O7 -23°; C4-N6-O7-H11 125°, 0.91
- 3: O1-C2-N3-C4 -12°; C2-N3-C4-O5 -147°; N3-C4-N6-O7 36°; C4-N6-O7-H11 -88°; hydrogen bond O7-H···O1 1.84 Å, 2.65
- 4: O1-C2-N3-C4 177°; C2-N3-C4-O5 -3°; N3-C4-N6-O7 -173°; C4-N6-O7-H11 0°; hydrogen bond O7-H···O5 1.96 Å, 3.36

11
O=CNC(=O)NO conformer 1, 0.00 kcal/mol
O 1.8080 -1.0544 -0.4274
C 1.2268 -1.1962 0.6261
N 0.0858 -0.5370 0.9859
C -0.6511 0.3748 0.2141
O -1.7423 0.7739 0.5859
N -0.0618 0.8053 -0.9112
O -0.8719 1.5561 -1.7549
H 1.5722 -1.8860 1.4047
H -0.3490 -0.7599 1.8658
H 0.6624 0.2710 -1.3693
H -1.6791 1.6526 -1.2197

11
O=CNC(=O)NO conformer 2, 0.91 kcal/mol
O 2.8259 -0.7407 -0.6031
C 1.8103 -0.9058 0.0231
N 0.6722 -0.1524 -0.2029
C -0.4745 -0.3086 0.5427
O -0.6005 -1.0754 1.4669
N -1.5560 0.4542 0.1011
O -1.2116 1.5947 -0.6553
H 1.6775 -1.6491 0.8133
H 0.7124 0.5801 -0.8930
H -2.1464 0.7211 0.8769
H -1.7094 1.4819 -1.4698

11
O=CNC(=O)NO conformer 3, 2.65 kcal/mol
O -0.6435 1.5893 -0.8916
C 0.3800 1.5031 -0.2491
N 0.8162 0.4139 0.4572
C 0.1272 -0.7663 0.8097
O 0.3758 -1.3228 1.8540
N -0.8567 -1.1666 -0.0458
O -0.6753 -0.9821 -1.4186
H 1.0860 2.3381 -0.1697
H 1.6064 0.5702 1.0625
H -1.1995 -2.0940 0.1471
H -1.0166 -0.0828 -1.5557

11
O=CNC(=O)NO conformer 4, 3.36 kcal/mol
O -1.3779 2.7118 -0.7309
C -1.2632 1.6217 -0.2340
N -0.0997 0.8788 -0.3500
C 0.0719 -0.3432 0.2705
O -0.7387 -0.8537 1.0148
N 1.2947 -0.9262 0.0086
O 1.3909 -2.2274 0.5232
H -2.0378 1.1089 0.3416
H 0.6720 1.3197 -0.8251
H 1.5657 -0.9412 -0.9647
H 0.5221 -2.3492 0.9462